Geometry (calculated, isolated molecules, Å, at the energy minimum)

23
C7H14O2
H 1.1083 0.9392 -0.6864
H -1.2584 0.2325 -2.5619
H 0.4551 1.9894 3.3489
H 0.3444 -0.3654 2.4843
H -0.2505 2.5715 1.8423
H -2.2108 -1.2472 0.4229
O -0.4110 0.5603 -2.8768
C 0.8099 -0.0075 -0.2417
H 1.1787 -1.9045 -1.2609
H 1.4805 -0.1451 -2.9940
H -1.2454 0.3697 2.5609
O -0.8422 -1.5142 -1.0615
H -0.6913 -2.0075 0.9468
C 0.3543 1.7798 2.2852
H 1.6212 -0.3589 0.3983
C 0.4906 -0.5198 -2.7377
H 0.2376 -1.3296 -3.4276
H 1.3469 1.8322 1.8385
C -1.1298 -1.2364 0.3000
H -1.1121 0.8869 0.1237
C 0.4902 -1.0555 -1.3232
C -0.4841 0.1127 0.5726
C -0.2821 0.4175 2.0471

Structure: CC[C@@H]1CO[C@@H](CO)C1